**Reaction enthalpies from bond strengths (computed, isolated molecules, 298.15 K, bond dissociation enthalpies in kJ/mol, ±2 kJ/mol)**

C#CCCC(=N)OC + F -> COC(=N)CCF + C#C
Broken: C-C in C#CCCC(=N)OC 520.9, F-H in F 570.3
Formed: C-F in COC(=N)CCF 469.6, C-H in C#C 557.2
ΔH = 1091.2 - 1026.8 = 64.4 kJ/mol

COCC1C=N1 + [H][H] -> C + OCC1C=N1
Broken: C-O in COCC1C=N1 349.6, H-H in [H][H] 435.4
Formed: C-H in C 438.0, O-H in OCC1C=N1 444.1
ΔH = 785.0 - 882.1 = -97.1 kJ/mol

CC(=O)C1CCCC1C + C -> CC + CC1CCCC1C=O
Broken: C-C in CC(=O)C1CCCC1C 351.1, C-H in C 438.0
Formed: C-C in CC 376.5, C-H in CC1CCCC1C=O 371.4
ΔH = 789.1 - 747.9 = 41.2 kJ/mol

CC1CCN(N)CC1 + S -> NN1CCC(S)CC1 + C
Broken: C-C in CC1CCN(N)CC1 374.9, S-H in S 380.5
Formed: C-S in NN1CCC(S)CC1 308.8, C-H in C 438.0
ΔH = 755.4 - 746.8 = 8.6 kJ/mol

NCCOCC(N)=O + Cl -> NC(=O)CCl + NCCO
Broken: C-O in NCCOCC(N)=O 351.6, Cl-H in Cl 431.1
Formed: C-Cl in NC(=O)CCl 335.7, O-H in NCCO 445.9
ΔH = 782.7 - 781.6 = 1.1 kJ/mol